Reaction enthalpies from bond strengths, computed (gas phase, 298.15 K, bond dissociation enthalpies in kJ/mol, ±2 kJ/mol):

Nc1ccc2c(Br)c[nH]c2c1 + O -> Nc1ccc2c(O)c[nH]c2c1 + Br: ΔH 28.5 kJ/mol
  broken: C-Br in Nc1ccc2c(Br)c[nH]c2c1 368.2, O-H in O 496.4
  formed: C-O in Nc1ccc2c(O)c[nH]c2c1 471.4, Br-H in Br 364.7